Effects of one substituent (calculated, isolated molecules, 298.15 K, ±0.5 kcal/mol):

Bond dissociation enthalpy

substituent: molecule, product, bond dissociation enthalpy (kcal/mol)
vinyl: C=Cc1cnc(S)cn1, C=Cc1cnc(S)[c]n1 + [H], 106.7
isopropyl: CC(C)c1cnc(S)cn1, CC(C)c1cnc(S)[c]n1 + [H], 106.7
ethyl: CCc1cnc(S)cn1, CCc1cnc(S)[c]n1 + [H], 106.8
aminomethyl: NCc1cnc(S)cn1, NCc1cnc(S)[c]n1 + [H], 107.0
benzyl: Sc1cnc(Cc2ccccc2)cn1, Sc1[c]nc(Cc2ccccc2)cn1 + [H], 107.0
methylthio: CSc1cnc(S)cn1, CSc1cnc(S)[c]n1 + [H], 107.7
fluoro: Fc1cnc(S)cn1, Fc1cnc(S)[c]n1 + [H], 108.8
carboxy: O=C(O)c1cnc(S)cn1, O=C(O)c1cnc(S)[c]n1 + [H], 108.9

substituent: molecule, product, bond dissociation enthalpy (kcal/mol)
vinyl: C=CCNC(=O)C(N)C=C, C=CCN[C]=O + C=C[CH]N, 67.3
phenyl: C=CCNC(=O)C(N)c1ccccc1, C=CCN[C]=O + N[CH]c1ccccc1, 71.1
carbamoyl: C=CCNC(=O)C(N)C(N)=O, C=CCN[C]=O + N[CH]C(N)=O, 76.6
tert-butyl: C=CCNC(=O)C(N)C(C)(C)C, C=CCN[C]=O + CC(C)(C)[CH]N, 81.9
cyclopropyl: C=CCNC(=O)C(N)C1CC1, C=CCN[C]=O + N[CH]C1CC1, 82.1
H: C=CCNC(=O)CN, C=CCN[C]=O + [CH2]N, 82.4
benzyl: C=CCNC(=O)C(N)Cc1ccccc1, C=CCN[C]=O + N[CH]Cc1ccccc1, 84.0
acetoxy: C=CCNC(=O)C(N)OC(C)=O, C=CCN[C]=O + CC(=O)O[CH]N, 85.7

Proton affinity

substituent: molecule, product, proton affinity (kcal/mol)
fluoro: CC(C)(C)N1CCN(F)CC1, CC(C)(C)N1CC[NH+](F)CC1, 213.0
mercapto: CC(C)(C)N1CCN(S)CC1, CC(C)(C)N1CC[NH+](S)CC1, 218.7
bromo: CC(C)(C)N1CCN(Br)CC1, CC(C)(C)N1CC[NH+](Br)CC1, 218.7
methylthio: CSN1CCN(C(C)(C)C)CC1, CS[NH+]1CCN(C(C)(C)C)CC1, 224.3
phenyl: CC(C)(C)N1CCN(c2ccccc2)CC1, CC(C)(C)N1CC[NH+](c2ccccc2)CC1, 231.6
methyl: CN1CCN(C(C)(C)C)CC1, C[NH+]1CCN(C(C)(C)C)CC1, 233.2
benzyl: CC(C)(C)N1CCN(Cc2ccccc2)CC1, CC(C)(C)N1CC[NH+](Cc2ccccc2)CC1, 236.6
tert-butyl: CC(C)(C)N1CCN(C(C)(C)C)CC1, CC(C)(C)N1CC[NH+](C(C)(C)C)CC1, 239.2